Calculated conformers of O=Cc1cc(F)[nH]n1 (isolated molecules, atoms numbered as in the SMILES, hydrogens last, ±0.1 kcal/mol):

| conformer | shape | ΔE (kcal/mol) |
| --- | --- | --- |
| 1 | O1-C2-C3-C4 1° | 0.00 |
| 2 | O1-C2-C3-C4 -179° | 4.02 |